Electron affinities of radicals (computed, isolated molecules, 298.15 K, ±2 kJ/mol):

| radical | anion | electron affinity (kJ/mol) |
| --- | --- | --- |
| [NH]c1ccc2ccc(C3CC3)nc2c1 | [NH-]c1ccc2ccc(C3CC3)nc2c1 | 193.7 |